**Effects of one substituent (computed, gas phase, 298.15 K, ±0.02 eV)**

Bond dissociation enthalpy

substituent: molecule; product; bond dissociation enthalpy (eV)
- aminomethyl: NCc1cccc(Cl)c1; NCc1c[c]cc(Cl)c1 + [H]; 4.882
- isopropyl: CC(C)c1cccc(Cl)c1; CC(C)c1c[c]cc(Cl)c1 + [H]; 4.886
- amino: Nc1cccc(Cl)c1; Nc1c[c]cc(Cl)c1 + [H]; 4.886
- cyclopropyl: Clc1cccc(C2CC2)c1; Clc1c[c]cc(C2CC2)c1 + [H]; 4.888
- acetamido: CC(=O)Nc1cccc(Cl)c1; CC(=O)Nc1c[c]cc(Cl)c1 + [H]; 4.892
- phenyl: Clc1cccc(-c2ccccc2)c1; Clc1c[c]cc(-c2ccccc2)c1 + [H]; 4.892
- hydroxymethyl: OCc1cccc(Cl)c1; OCc1c[c]cc(Cl)c1 + [H]; 4.894
- mercapto: Sc1cccc(Cl)c1; Sc1c[c]cc(Cl)c1 + [H]; 4.897
- bromo: Clc1cccc(Br)c1; Clc1c[c]cc(Br)c1 + [H]; 4.901
- acetoxy: CC(=O)Oc1cccc(Cl)c1; CC(=O)Oc1c[c]cc(Cl)c1 + [H]; 4.909
- methoxycarbonyl: COC(=O)c1cccc(Cl)c1; COC(=O)c1c[c]cc(Cl)c1 + [H]; 4.910
- fluoro: Fc1cccc(Cl)c1; Fc1c[c]cc(Cl)c1 + [H]; 4.911

substituent: molecule; product; bond dissociation enthalpy (eV)
- 2-thienyl: CC(=O)CC(=O)NCc1cccs1; CC(=O)CC([NH])=O + [CH2]c1cccs1; 3.602
- dimethylamino: CC(=O)CC(=O)NCN(C)C; CC(=O)CC([NH])=O + [CH2]N(C)C; 4.017
- mercapto: CC(=O)CC(=O)NCS; CC(=O)CC([NH])=O + [CH2]S; 4.024
- methoxycarbonyl: COC(=O)CNC(=O)CC(C)=O; [CH2]C(=O)OC + CC(=O)CC([NH])=O; 4.068
- amino: CC(=O)CC(=O)NCN; CC(=O)CC([NH])=O + [CH2]N; 4.099
- methyl: CCNC(=O)CC(C)=O; [CH2]C + CC(=O)CC([NH])=O; 4.250
- bromo: CC(=O)CC(=O)NCBr; CC(=O)CC([NH])=O + [CH2]Br; 4.261
- ethyl: CCCNC(=O)CC(C)=O; [CH2]CC + CC(=O)CC([NH])=O; 4.273
- nitro: CC(=O)CC(=O)NC[N+](=O)[O-]; CC(=O)CC([NH])=O + [CH2][N+](=O)[O-]; 4.315
- tert-butyl: CC(=O)CC(=O)NCC(C)(C)C; CC(=O)CC([NH])=O + [CH2]C(C)(C)C; 4.328
- fluoro: CC(=O)CC(=O)NCF; CC(=O)CC([NH])=O + [CH2]F; 4.468
- 2-hydroxyethyl: CC(=O)CC(=O)NCCCO; CC(=O)CC([NH])=O + [CH2]CCO; 4.476

Proton affinity

substituent: molecule; product; proton affinity (eV)
- methylsulfonyl: COC(=O)C(N)C(=O)OCS(C)(=O)=O; COC(=O)C(N)C(=[OH+])OCS(C)(=O)=O; 8.732
- acetoxy: COC(=O)C(N)C(=O)OCOC(C)=O; COC(=O)C(N)C(=[OH+])OCOC(C)=O; 9.042
- carbamoyl: COC(=O)C(N)C(=O)OCC(N)=O; COC(=O)C(N)C(=[OH+])OCC(N)=O; 9.042
- methoxycarbonyl: COC(=O)COC(=O)C(N)C(=O)OC; COC(=O)COC(=[OH+])C(N)C(=O)OC; 9.066
- hydroxymethyl: COC(=O)C(N)C(=O)OCCO; COC(=O)C(N)C(=[OH+])OCCO; 9.133
- benzyl: COC(=O)C(N)C(=O)OCCc1ccccc1; COC(=O)C(N)C(=[OH+])OCCc1ccccc1; 9.156
- methylthio: COC(=O)C(N)C(=O)OCSC; COC(=O)C(N)C(=[OH+])OCSC; 9.165
- methyl: CCOC(=O)C(N)C(=O)OC; CCOC(=[OH+])C(N)C(=O)OC; 9.169
- ethyl: CCCOC(=O)C(N)C(=O)OC; CCCOC(=[OH+])C(N)C(=O)OC; 9.189
- isopropyl: COC(=O)C(N)C(=O)OCC(C)C; COC(=O)C(N)C(=[OH+])OCC(C)C; 9.200
- tert-butyl: COC(=O)C(N)C(=O)OCC(C)(C)C; COC(=O)C(N)C(=[OH+])OCC(C)(C)C; 9.230
- phenyl: COC(=O)C(N)C(=O)OCc1ccccc1; COC(=O)C(N)C(=[OH+])OCc1ccccc1; 9.262